Bonds broken and formed, computed (gas phase, 298.15 K, bond dissociation enthalpies in kJ/mol, from a machine-learned potential, ±2 kJ/mol)

COc1ccc(C=CC2CC2)cc1 + BrBr (bromine) -> COc1ccc(C=C(Br)C2CC2)cc1 + Br (hydrogen bromide): ΔH -42.4 kJ/mol
  broken: C-H in COc1ccc(C=CC2CC2)cc1 453.5, Br-Br in BrBr (bromine) 192.5
  formed: C-Br in COc1ccc(C=C(Br)C2CC2)cc1 323.7, H-Br in Br (hydrogen bromide) 364.7

CC(=O)NC=[N+]=[N-] + ClCl (chlorine) -> [N-]=[N+]=CNC(=O)CCl + Cl (hydrogen chloride): ΔH -108.1 kJ/mol
  broken: C-H in CC(=O)NC=[N+]=[N-] 413.6, Cl-Cl in ClCl (chlorine) 242.0
  formed: C-Cl in [N-]=[N+]=CNC(=O)CCl 332.6, H-Cl in Cl (hydrogen chloride) 431.1

CC(C)C=CB(O)O + C (methane) -> CC(=CC(C)C)B(O)O + [H][H] (hydrogen): ΔH 51.7 kJ/mol
  broken: C-H in CC(C)C=CB(O)O 435.3, C-H in C (methane) 438.0
  formed: C-C in CC(=CC(C)C)B(O)O 386.2, H-H in [H][H] (hydrogen) 435.4

CC(=O)CCCC[Si](C)(C)C + BrBr (bromine) -> C[Si](C)(C)CBr + CC(=O)CCCBr: ΔH -38.9 kJ/mol
  broken: C-C in CC(=O)CCCC[Si](C)(C)C 361.5, Br-Br in BrBr (bromine) 192.5
  formed: C-Br in C[Si](C)(C)CBr 289.9, C-Br in CC(=O)CCCBr 303.0